Distorted molecules, calculated positions (Å), relaxed positions (Å), forces (eV/Å, ±0.009) and work on the way back, half of force times distance (eV). Atoms in the order of the SMILES, hydrogens last

CS/C=N/OC(=O)Cc1ccncc1:

24
positions, relaxed positions, forces, work
C 2.381 -0.495 -4.228 2.412 -0.440 -4.215 1.155 0.489 -1.236 0.023
S 1.194 0.846 -4.517 1.186 0.852 -4.464 -0.230 -0.850 1.180 0.030
C 0.227 0.560 -3.070 0.176 0.580 -3.090 -1.745 2.186 -1.405 0.080
N 0.424 -0.373 -2.245 0.431 -0.344 -2.246 0.981 -0.418 -0.155 -0.003
O -0.556 -0.287 -1.286 -0.585 -0.316 -1.247 -1.150 -0.684 2.002 0.066
C -0.368 -1.231 -0.232 -0.355 -1.222 -0.256 0.312 1.415 -3.100 0.046
O 0.576 -1.936 -0.235 0.574 -1.971 -0.200 0.723 -0.956 0.677 0.028
C -1.451 -1.160 0.724 -1.440 -1.092 0.788 0.804 5.034 1.316 0.218
C -1.033 -0.080 1.835 -1.001 -0.141 1.873 2.456 -3.116 -0.637 0.122
C 0.144 -0.468 2.562 0.097 -0.432 2.679 -1.663 2.459 2.008 0.201
C 0.469 0.465 3.645 0.472 0.477 3.657 -1.386 -2.988 -3.992 -0.044
N -0.181 1.540 3.868 -0.161 1.632 3.885 -1.427 2.962 0.867 0.129
C -1.233 1.902 3.110 -1.211 1.902 3.107 1.073 -1.771 -0.698 0.013
C -1.680 1.125 2.058 -1.663 1.060 2.098 2.142 -1.103 1.488 0.084
H 2.928 -0.319 -3.301 2.918 -0.298 -3.265 -0.214 -0.042 -0.062 0.000
H 1.922 -1.491 -4.216 1.936 -1.415 -4.232 0.093 0.477 -0.146 0.020
H 3.110 -0.351 -5.087 3.116 -0.347 -5.038 -0.831 -0.566 0.996 0.021
H -0.691 1.255 -2.967 -0.681 1.241 -2.995 1.581 -1.014 -0.108 0.017
H -1.490 -2.039 1.183 -1.599 -2.085 1.202 -0.587 -3.619 1.871 0.133
H -2.368 -0.771 0.412 -2.360 -0.740 0.329 -1.380 -0.055 -1.240 0.045
H 0.634 -1.447 2.574 0.656 -1.347 2.537 -0.267 0.474 -0.649 0.033
H 1.242 0.233 4.259 1.322 0.269 4.294 2.255 -0.551 1.822 0.112
H -1.717 2.805 3.290 -1.716 2.840 3.300 -0.542 1.456 0.682 0.029
H -2.484 1.388 1.494 -2.520 1.339 1.501 -2.149 0.783 -1.476 0.014

Sum of the work: 1.415 eV. Energy above the relaxed shape: 1.433 eV

O=C(OCCCl)OCc1ccc(C(F)(F)F)cc1:

28
positions, relaxed positions, forces, work
O 0.051 -0.491 2.385 0.051 -0.491 2.385 0.011 -0.041 -0.018 0.000
C 0.363 -1.497 1.801 0.363 -1.497 1.801 -0.003 0.055 0.036 0.000
O -0.283 -2.663 1.851 -0.283 -2.663 1.851 -0.015 -0.007 -0.011 0.000
C -1.444 -2.668 2.694 -1.444 -2.668 2.694 0.008 0.010 0.029 0.000
C -2.615 -2.049 1.965 -2.615 -2.049 1.965 0.008 0.023 -0.012 0.000
Cl -4.058 -2.181 2.998 -4.058 -2.181 2.998 0.001 -0.001 -0.002 0.000
O 1.415 -1.646 1.001 1.415 -1.646 1.001 -0.007 -0.030 -0.004 0.000
C 2.174 -0.439 0.776 2.174 -0.439 0.776 -0.008 0.017 -0.003 0.000
C 1.533 0.414 -0.279 1.533 0.414 -0.279 0.024 -0.021 0.012 0.000
C 0.770 1.526 0.071 0.770 1.526 0.071 -0.005 0.064 0.045 0.000
C 0.169 2.303 -0.911 0.169 2.303 -0.911 0.077 -0.132 0.048 0.000
C 0.328 1.962 -2.249 0.328 1.962 -2.249 -0.272 -0.025 0.659 0.000
C -0.366 2.765 -3.309 -0.366 2.765 -3.309 -3.726 -0.234 7.288 0.000
F -0.515 4.044 -2.951 -0.515 4.044 -2.951 -0.407 0.805 0.761 0.000
F -1.593 2.286 -3.563 -1.593 2.286 -3.563 -1.080 -0.281 0.392 0.000
F 0.223 2.751 -4.328 0.302 2.749 -4.466 5.413 -0.188 -9.165 0.846
C 1.084 0.852 -2.611 1.084 0.852 -2.611 -0.027 0.066 0.018 0.000
C 1.686 0.084 -1.624 1.686 0.084 -1.624 0.009 -0.011 -0.028 0.000
H -1.238 -2.128 3.615 -1.238 -2.128 3.615 0.000 -0.005 -0.004 0.000
H -1.634 -3.715 2.911 -1.634 -3.715 2.911 0.001 -0.002 -0.008 0.000
H -2.822 -2.575 1.038 -2.822 -2.575 1.038 -0.002 -0.006 -0.002 0.000
H -2.442 -0.996 1.771 -2.442 -0.996 1.771 -0.010 -0.021 0.003 0.000
H 3.145 -0.799 0.452 3.145 -0.799 0.452 0.003 0.001 -0.004 0.000
H 2.272 0.099 1.715 2.272 0.099 1.715 0.001 0.001 -0.003 0.000
H 0.643 1.775 1.116 0.643 1.775 1.116 0.003 -0.010 -0.012 0.000
H -0.416 3.169 -0.640 -0.416 3.169 -0.640 -0.011 0.002 -0.011 0.000
H 1.208 0.599 -3.654 1.208 0.599 -3.654 0.006 -0.033 -0.006 0.000
H 2.278 -0.778 -1.900 2.278 -0.778 -1.900 0.005 0.000 0.004 0.000

Sum of the work: 0.846 eV. Energy above the relaxed shape: 0.715 eV

C=C(C)[C@@H]1C[C@@H]1N(C)C:

24
positions, relaxed positions, forces, work
C -2.175 1.584 -1.099 -2.175 1.584 -1.099 -0.001 0.001 -0.004 0.000
C -1.515 0.450 -0.840 -1.515 0.450 -0.840 0.046 -0.012 -0.010 0.000
C -2.140 -0.649 -0.034 -2.140 -0.649 -0.034 0.002 -0.043 -0.025 0.000
C -0.146 0.265 -1.393 -0.146 0.265 -1.393 0.026 0.072 -0.017 0.000
C 0.529 -1.086 -1.459 0.529 -1.086 -1.459 3.113 4.888 -2.855 0.000
C 1.061 -0.040 -0.534 1.061 -0.040 -0.534 0.010 0.064 -0.049 0.000
N 0.903 -0.233 0.875 0.903 -0.233 0.875 0.010 -0.009 -0.013 0.000
C 1.974 -1.066 1.393 1.974 -1.066 1.393 -0.012 0.012 0.029 0.000
C 0.862 1.046 1.564 0.862 1.046 1.564 -0.014 -0.005 -0.006 0.000
H -3.174 1.748 -0.721 -3.174 1.748 -0.721 -0.008 0.005 0.002 0.000
H -1.732 2.369 -1.697 -1.732 2.369 -1.697 -0.001 0.003 0.000 0.000
H -3.113 -0.339 0.341 -3.113 -0.339 0.341 -0.017 0.003 0.008 0.000
H -2.281 -1.540 -0.651 -2.281 -1.540 -0.651 0.014 0.016 0.009 0.000
H -1.501 -0.927 0.802 -1.501 -0.927 0.802 0.009 0.002 0.003 0.000
H 0.073 0.930 -2.217 0.073 0.930 -2.217 0.006 0.006 0.017 0.000
H 0.074 -1.809 -1.043 0.012 -1.908 -0.986 -3.224 -5.078 2.934 0.435
H 1.089 -1.336 -2.347 1.089 -1.336 -2.347 0.025 0.080 -0.012 0.000
H 1.981 0.463 -0.839 1.981 0.463 -0.839 -0.005 0.015 0.004 0.000
H 1.970 -2.025 0.879 1.970 -2.025 0.879 0.006 -0.017 -0.007 0.000
H 2.964 -0.603 1.259 2.964 -0.603 1.259 0.000 -0.001 0.000 0.000
H 1.819 -1.240 2.458 1.819 -1.240 2.458 0.002 0.005 -0.010 0.000
H 1.798 1.613 1.442 1.798 1.613 1.442 0.006 0.002 -0.005 0.000
H 0.699 0.882 2.627 0.699 0.882 2.627 0.004 -0.003 0.010 0.000
H 0.041 1.643 1.171 0.041 1.643 1.171 0.005 -0.003 -0.003 0.000

Sum of the work: 0.435 eV. Energy above the relaxed shape: 0.382 eV